Enthalpies of isomers of C6H11NO3, calculated (isolated molecules, 298.15 K, from a machine-learned potential, ±0.009 eV):

{"isomer": "COC(=O)[C@H]1C[C@@H](N)CO1", "enthalpy_above_the_lowest_of_these_ev": 0.000}
{"isomer": "COC(=O)[C@H]1C[C@H](N)CO1", "enthalpy_above_the_lowest_of_these_ev": 0.029}